Calculated bond dissociation enthalpy by substituent (isolated molecules, 298.15 K, ±0.5 kcal/mol):

substituent: molecule | product | bond dissociation enthalpy (kcal/mol)
H: Cc1ncccn1 | Cc1n[c]ccn1 + [H] | 106.1
methylsulfonyl: Cc1nccc(S(C)(=O)=O)n1 | Cc1n[c]cc(S(C)(=O)=O)n1 + [H] | 106.8
amino: Cc1nccc(N)n1 | Cc1n[c]cc(N)n1 + [H] | 106.8
trifluoromethyl: Cc1nccc(C(F)(F)F)n1 | Cc1n[c]cc(C(F)(F)F)n1 + [H] | 106.9
hydroxymethyl: Cc1nccc(CO)n1 | Cc1n[c]cc(CO)n1 + [H] | 107.0
acetamido: CC(=O)Nc1ccnc(C)n1 | CC(=O)Nc1c[c]nc(C)n1 + [H] | 107.1
acetoxy: CC(=O)Oc1ccnc(C)n1 | CC(=O)Oc1c[c]nc(C)n1 + [H] | 107.3
nitro: Cc1nccc([N+](=O)[O-])n1 | Cc1n[c]cc([N+](=O)[O-])n1 + [H] | 107.8

methylsulfonyl: CS(=O)(=O)CSCCCO | CS(=O)(=O)CS[CH]CCO + [H] | 91.3
carboxymethyl: O=C(O)CCSCCCO | O=C(O)CCS[CH]CCO + [H] | 92.4
H: CSCCCO | CS[CH]CCO + [H] | 92.6
cyanomethyl: N#CCCSCCCO | N#CCCS[CH]CCO + [H] | 93.0
difluoromethyl: OCCCSCC(F)F | OCC[CH]SCC(F)F + [H] | 93.2
formyl: O=CCSCCCO | O=CCS[CH]CCO + [H] | 95.8

ethynyl: C#CCC(O)CC=C | C#C[CH2] + C=CC[CH]O | 76.3
dimethylamino: C=CCC(O)CN(C)C | C=CC[CH]O + [CH2]N(C)C | 79.7
cyano: C=CCC(O)CC#N | C=CC[CH]O + [CH2]C#N | 80.7
methoxy: C=CCC(O)COC | C=CC[CH]O + [CH2]OC | 84.1
isopropyl: C=CCC(O)CC(C)C | C=CC[CH]O + [CH2]C(C)C | 85.3
ethyl: C=CCC(O)CCC | C=CC[CH]O + [CH2]CC | 86.5
hydroxymethyl: C=CCC(O)CCO | C=CC[CH]O + [CH2]CO | 86.7
fluoro: C=CCC(O)CF | C=CC[CH]O + [CH2]F | 88.4